## Bonds broken and formed (computed, isolated molecules, 298.15 K, bond dissociation enthalpies in kJ/mol, ±2 kJ/mol)

CC(O)CC(C)(C)C + chlorine (ClCl) -> CC(C)(C)CC(C)(O)Cl + hydrogen chloride (Cl)
Broken: C-H in CC(O)CC(C)(C)C 388.8, Cl-Cl in chlorine (ClCl) 242.0
Formed: C-Cl in CC(C)(C)CC(C)(O)Cl 338.4, H-Cl in hydrogen chloride (Cl) 431.1
ΔH = 630.8 - 769.5 = -138.7 kJ/mol

CC(O)CC(N)=O + chloromethane (CCl) -> COC(C)CC(N)=O + hydrogen chloride (Cl)
Broken: O-H in CC(O)CC(N)=O 453.8, C-Cl in chloromethane (CCl) 349.7
Formed: O-C in COC(C)CC(N)=O 353.1, H-Cl in hydrogen chloride (Cl) 431.1
ΔH = 803.5 - 784.2 = 19.3 kJ/mol